Vibrations, calculated (gas phase, harmonic)

O=C(N/C(Cl)=C/c1ccccc1)Nc1cccc(CCO)c1, C17H17ClN2O2

Vibrational wavenumbers, cm⁻¹: 13, 15, 23, 27, 36, 65, 74, 83, 102, 141, 153, 172, 241, 244, 257, 275, 294, 324, 348, 398, 409, 418, 427, 437, 472, 515, 531, 542, 553, 572, 589, 622, 633, 657, 694, 704, 716, 745, 756, 766, 808, 809, 856, 865, 882, 886, 894, 916, 925, 942, 967, 991, 1002, 1009, 1013, 1017, 1033, 1051, 1066, 1091, 1105, 1115, 1158, 1176, 1187, 1197, 1205, 1206, 1227, 1247, 1265, 1297, 1312, 1340, 1345, 1348, 1366, 1367, 1389, 1423, 1456, 1464, 1483, 1485, 1514, 1532, 1532, 1591, 1625, 1642, 1650, 1660, 1690, 1779, 3015, 3045, 3098, 3108, 3152, 3154, 3176, 3176, 3188, 3197, 3198, 3210, 3224, 3256, 3599, 3608, 3813
Zero-point energy: 8.472 eV
Entropy at 298.15 K (vibrations below 60 cm^-1 counted as 60): 625.6 J/(mol K)
Rotational constants (GHz): 0.310, 0.146, 0.114

O=C(N/C(Cl)=C\c1ccccc1)Nc1cccc(CCO)c1, C17H17ClN2O2

Vibrational wavenumbers, cm⁻¹: 15, 32, 36, 54, 67, 79, 81, 97, 112, 144, 158, 180, 248, 255, 264, 271, 287, 322, 359, 388, 407, 410, 433, 440, 472, 491, 516, 533, 562, 575, 593, 616, 630, 634, 696, 710, 714, 748, 764, 799, 807, 832, 858, 865, 872, 885, 891, 923, 925, 946, 967, 995, 1000, 1012, 1012, 1017, 1026, 1050, 1061, 1091, 1104, 1115, 1117, 1176, 1187, 1197, 1204, 1204, 1225, 1233, 1270, 1295, 1318, 1344, 1348, 1354, 1366, 1376, 1385, 1420, 1460, 1473, 1483, 1483, 1514, 1531, 1532, 1590, 1622, 1643, 1648, 1660, 1682, 1775, 3013, 3043, 3096, 3104, 3150, 3174, 3175, 3187, 3189, 3196, 3199, 3208, 3215, 3254, 3608, 3616, 3793
Zero-point energy: 8.479 eV
Entropy at 298.15 K (vibrations below 60 cm^-1 counted as 60): 616.4 J/(mol K)
Rotational constants (GHz): 0.372, 0.190, 0.153

O=C(NC(F)(F)F)[C@@H]1O[C@@]1(F)C(=O)OC(F)(F)C[C@H](O)/C=N/O, C9H8F6N2O6

Vibrational wavenumbers, cm⁻¹: 20, 24, 29, 35, 43, 59, 67, 91, 94, 95, 107, 147, 163, 175, 178, 200, 243, 267, 282, 321, 343, 351, 366, 386, 401, 420, 426, 454, 461, 473, 504, 518, 559, 565, 569, 577, 591, 619, 651, 721, 748, 773, 794, 847, 858, 890, 914, 926, 936, 976, 988, 1025, 1027, 1057, 1110, 1114, 1164, 1182, 1188, 1193, 1237, 1276, 1283, 1286, 1295, 1299, 1302, 1314, 1342, 1372, 1396, 1440, 1467, 1469, 1475, 1555, 1713, 1802, 1869, 3014, 3074, 3138, 3142, 3178, 3633, 3739, 3838
Zero-point energy: 5.347 eV
Entropy at 298.15 K (vibrations below 60 cm^-1 counted as 60): 667.3 J/(mol K)
Rotational constants (GHz): 0.370, 0.118, 0.095